Calculated reaction energies (gas phase, 298.15 K, ±0.03 eV)

reaction                                                                                    type                                          ΔH (eV)  ΔG (eV)
C=C(C=CC)c1ccc(N)cc1 + methane (C) ⇌ C=CC=CC + Cc1ccc(N)cc1                                 exchange of groups with methane               0.227    0.103
C=C(C=CC)c1ccc(N)cc1 + chlorine (ClCl) ⇌ C=C(C=CC)c1ccc(N)c(Cl)c1 + hydrogen chloride (Cl)  chlorination of the aromatic ring             -1.331   -1.295
C=C(C=CC)c1ccc(N)cc1 + 1,3-butadiene (C=CC=C) ⇌ CC=CC1(c2ccc(N)cc2)CC=CCC1                  Diels-Alder reaction with 1,3-butadiene       -1.467   -0.797
C=C(C=CC)c1ccc(N)cc1 + hydrogen bromide (Br) ⇌ C=C(c1ccc(N)cc1)C(Br)CC                      addition of hydrogen bromide to the C=C bond  -0.612   -0.113